Calculated positions (Å) and forces (eV/Å, ±0.009), distorted molecules. Atoms in the order of the SMILES, hydrogens last

## C/N=C(/CC(=O)O)Cc1ccc(OC)cc1

Energy above the relaxed shape: 0.482 eV

atom	x (Å)	y (Å)	z (Å)	Fx (eV/Å)	Fy (eV/Å)	Fz (eV/Å)
C1	-1.875	-2.772	0.795	-0.027	0.001	-0.004
N2	-1.518	-1.759	1.775	-0.027	0.043	-0.053
C3	-1.534	-0.520	1.476	-0.028	0.021	-0.025
C4	-1.158	0.507	2.513	-0.215	-0.217	-0.358
C5	-0.451	0.085	3.798	-4.167	-6.615	-6.034
O6	0.005	0.849	4.453	4.584	7.703	6.565
O7	-0.442	-1.210	4.097	-0.198	-0.894	-0.180
C8	-1.900	0.057	0.132	-0.019	0.002	-0.010
C9	-0.674	0.453	-0.665	-0.034	0.003	0.013
C10	-0.702	1.589	-1.478	-0.020	0.016	-0.004
C11	0.397	1.958	-2.231	-0.002	0.002	-0.003
C12	1.565	1.193	-2.184	0.003	0.004	-0.003
O13	2.592	1.638	-2.952	0.029	-0.013	-0.005
C14	3.794	0.890	-2.910	-0.036	0.013	0.032
C15	1.614	0.062	-1.376	0.030	-0.003	-0.012
C16	0.495	-0.296	-0.626	-0.007	-0.007	0.014
H17	-1.526	-2.537	-0.211	0.007	0.004	-0.014
H18	-1.437	-3.717	1.102	0.002	-0.003	0.002
H19	-2.958	-2.897	0.768	0.016	-0.004	0.004
H20	-0.537	1.273	2.048	0.010	-0.008	-0.002
H21	-2.072	1.022	2.824	-0.008	-0.002	0.002
H22	-0.865	-1.695	3.342	0.060	-0.013	0.134
H23	-2.513	-0.647	-0.431	0.006	-0.002	-0.016
H24	-2.510	0.947	0.299	0.015	-0.021	-0.007
H25	-1.598	2.196	-1.518	0.015	-0.012	0.002
H26	0.379	2.839	-2.857	0.003	-0.001	-0.002
H27	3.635	-0.129	-3.264	-0.001	-0.017	-0.006
H28	4.485	1.400	-3.571	0.015	0.013	-0.019
H29	4.206	0.865	-1.900	0.001	0.000	-0.004
H30	2.506	-0.541	-1.312	-0.006	0.006	-0.004
H31	0.556	-1.171	0.009	0.002	0.001	0.000

## OCC/C=C/C=C/C=C\c1ccncc1

Energy above the relaxed shape: 2.051 eV

atom	x (Å)	y (Å)	z (Å)	Fx (eV/Å)	Fy (eV/Å)	Fz (eV/Å)
O1	0.786	-3.288	3.330	1.688	-0.938	0.520
C2	2.172	-3.727	3.020	-1.205	0.646	0.619
C3	2.817	-2.589	2.182	2.659	-2.488	3.369
C4	2.202	-2.454	0.934	-3.145	5.764	-0.709
C5	1.448	-1.301	0.667	1.135	-9.410	-7.795
C6	0.648	-1.215	-0.581	2.084	-0.883	-0.807
C7	-0.062	-0.151	-0.939	-1.234	1.575	1.183
C8	-0.809	0.014	-2.151	1.023	-0.346	0.227
C9	-1.537	1.044	-2.548	-1.443	1.677	-0.305
C10	-1.762	2.302	-1.820	-2.288	0.333	0.237
C11	-0.784	2.956	-1.090	-2.783	0.372	-0.773
C12	-1.085	4.126	-0.424	-0.601	1.322	0.535
N13	-2.296	4.706	-0.417	-0.139	-1.225	-0.682
C14	-3.265	4.018	-1.119	-1.693	2.913	1.605
C15	-3.124	2.882	-1.797	3.282	-2.612	-0.866
H16	0.361	-3.102	2.495	0.007	0.035	-0.316
H17	2.720	-3.938	3.996	-0.920	0.606	-1.190
H18	2.150	-4.670	2.459	-0.056	0.182	0.034
H19	3.852	-2.954	2.043	-0.038	0.343	0.068
H20	2.864	-1.735	2.851	-0.216	0.377	-0.399
H21	2.302	-3.140	0.202	0.336	-2.342	-2.125
H22	1.333	-0.701	1.348	-1.218	6.686	6.950
H23	0.836	-1.944	-1.425	-0.159	0.363	1.352
H24	-0.230	0.624	-0.184	0.189	-0.159	-0.163
H25	-0.712	-0.749	-2.859	-0.012	-1.404	-0.832
H26	-2.150	0.968	-3.456	0.511	-0.153	0.247
H27	0.156	2.602	-1.158	3.087	-0.996	0.105
H28	-0.309	4.662	0.131	-0.259	-0.209	-0.199
H29	-4.306	4.459	-1.088	1.396	-0.227	0.115
H30	-3.935	2.360	-2.290	0.010	0.199	-0.004